# Geometry, calculated (gas phase, Å, at the energy minimum)

## CC(=O)Nc1ccc(NC(C)=O)nn1, C8H10N4O2

Rotational constants (GHz): 2.548, 0.280, 0.253

24
C8H10N4O2
H 0.6236 1.0225 -5.1522
H -0.3289 2.5239 -5.1891
C -0.4748 0.4548 0.9199
H -0.9474 0.9595 1.7448
H -0.1672 -1.6808 5.5277
H 1.3698 2.5693 -4.7262
O -1.0227 -0.0896 3.6791
N 0.0699 -1.5315 2.2933
N 0.6694 -1.4942 0.1120
C -0.3349 -2.1912 4.5847
C 0.0755 -0.8225 1.0919
C 0.4545 1.9820 -4.6687
C 0.2596 0.2526 -1.3202
O -0.5209 2.7306 -2.6199
H -0.7705 1.9880 -0.5621
N 0.7612 -0.9564 -1.0953
H 0.5195 -2.4295 2.2238
C -0.3789 1.0124 -0.3310
H -1.2742 -2.7377 4.6565
N 0.4405 0.6647 -2.6407
H 0.9130 -0.0209 -3.2067
H 0.4691 -2.9000 4.4001
C -0.4663 -1.1543 3.4974
C 0.0610 1.8483 -3.2190

## CC(=O)Nc1ccc(S(C)(=O)=O)nn1, C7H9N3O3S

Rotational constants (GHz): 2.090, 0.268, 0.251

23
C7H9N3O3S
H -3.9734 -2.4218 1.7123
H 0.5614 -0.9407 2.0263
C 1.6227 -0.1226 0.3297
N -1.9404 -0.7526 0.9253
H 2.0980 3.0983 -1.9181
S 2.7999 0.8556 -1.9611
H -3.7732 -1.9584 3.4119
H -4.2617 -0.7512 2.2014
O 3.8748 1.1291 -1.0522
H 1.3600 2.1662 -3.2653
N -0.8536 0.1228 -0.8486
O 2.9626 -0.1218 -2.9919
C -0.7190 -0.3910 0.3781
C 0.5145 -0.5346 1.0306
C 2.2646 2.3616 -2.6982
N 0.2225 0.5029 -1.5195
C -2.1894 -1.3302 2.1523
H -2.7182 -0.5757 0.3095
O -1.3176 -1.5806 2.9565
C -3.6468 -1.6308 2.3866
H 3.0797 2.6670 -3.3504
C 1.4114 0.3792 -0.9530
H 2.6212 -0.1708 0.7376

## CC(=O)Oc1ccc(-c2ccccc2)nn1, C12H10N2O2

Rotational constants (GHz): 2.204, 0.221, 0.206

26
C12H10N2O2
C -0.3838 -0.5611 -0.8873
C 1.3240 1.2950 -0.9894
C -2.7828 -2.3069 2.1857
H -4.3224 -3.2570 3.2854
O -1.4168 -2.3110 2.1173
C 2.5317 1.7538 -0.4572
N 0.0416 -0.6129 1.8248
O -3.4733 -1.5846 1.5254
H -0.0592 1.4811 -2.6304
H -2.9603 -4.3148 2.8429
H -2.7575 -3.1450 4.1375
N 0.7216 0.2528 1.0720
C -0.8248 -1.4155 1.2513
C 0.8877 1.7990 -2.2160
C -1.0896 -1.4479 -0.1171
C -3.2458 -3.3210 3.1823
H 1.2921 3.1297 -3.8454
H 4.2228 3.0369 -0.7256
C 1.6463 2.7403 -2.9016
H 2.8606 1.3684 0.4963
C 0.5237 0.2981 -0.2455
H 3.4392 3.9200 -2.9019
H -0.5070 -0.5369 -1.9594
H -1.8061 -2.1400 -0.5300
C 3.2884 2.6920 -1.1450
C 2.8496 3.1875 -2.3691

## CC(=O)Oc1ccc(Br)nn1, C6H5BrN2O2

Rotational constants (GHz): 3.651, 0.301, 0.288

16
C6H5BrN2O2
C 0.4090 -1.0856 -0.6311
H -1.4197 3.3100 0.4271
H -1.2659 3.0923 -1.3089
C -1.7495 2.7056 -0.4143
Br 2.7539 -3.7668 1.3993
O 0.0170 1.2187 -0.0033
C 1.0663 -2.2421 -0.3032
H -0.1984 -0.9930 -1.5169
O -2.0503 0.3235 -0.1892
N 1.9254 -1.1823 1.6783
H 1.0198 -3.1300 -0.9138
C 1.8161 -2.2199 0.8789
C -1.3378 1.2853 -0.1991
N 1.2770 -0.0531 1.3583
H -2.8267 2.7544 -0.5193
C 0.5637 -0.0170 0.2572

## CC(=O)Oc1ccc(C(C)(C)C)nn1, C10H14N2O2

Rotational constants (GHz): 2.037, 0.324, 0.312

28
C10H14N2O2
H 0.5758 3.1170 0.1038
C 2.9353 0.7992 1.0699
O -2.5377 -1.7614 -0.9803
C 0.7182 0.4258 -0.0751
O -3.3137 -1.6939 1.1390
H 3.7396 1.5227 1.1996
C -0.4718 -1.6109 0.2540
H -0.6182 -2.5926 0.6772
N -0.2413 0.8811 -0.8807
H 0.8865 2.4897 1.7268
C 0.6346 -0.8407 0.5194
H -5.3770 -2.9015 0.1827
H 3.3190 2.4224 -1.0916
H 2.9424 0.7921 -1.6618
H 1.7770 2.0993 -1.9038
H 3.3725 -0.1132 0.6622
C 1.3335 2.6798 0.7501
H -5.0385 -2.1773 -1.4126
H 2.5266 0.5789 2.0570
C -1.4183 -1.0496 -0.5951
C 2.5177 1.6937 -1.2184
H -4.2948 -3.7088 -0.9796
C 1.8788 1.3858 0.1388
C -3.4596 -2.0201 -0.0042
H 2.1456 3.3963 0.8788
N -1.3185 0.1409 -1.1412
C -4.6277 -2.7508 -0.5852
H 1.4142 -1.2037 1.1702

## CC(=O)Oc1ccc(C(C)=O)nn1, C8H8N2O3

Rotational constants (GHz): 2.712, 0.377, 0.347

21
C8H8N2O3
C 1.3469 0.9687 2.8077
C -1.8158 -1.2530 -3.8803
C -0.4400 1.2017 1.0547
H -1.8939 -0.6868 -4.8008
C 0.6400 0.4786 1.5752
H 2.8937 0.6378 4.2132
C -1.1891 -0.4004 -2.8253
C -1.0430 0.7044 -0.0708
N 0.5125 -1.1339 -0.0611
O -1.0710 -1.1150 -1.6606
H 2.2011 -0.8554 3.5106
H -2.8007 -1.5754 -3.5491
N 1.0932 -0.6464 1.0369
O 0.9572 1.9843 3.3443
O -0.8268 0.7346 -2.9379
H -0.7608 2.1084 1.5446
H -1.8792 1.1861 -0.5518
H -1.2104 -2.1438 -4.0311
C -0.5060 -0.4809 -0.5792
H 3.2824 0.1169 2.5478
C 2.5097 0.1694 3.3131